Reaction energies, computed (gas phase, 298.15 K, ±0.9 kcal/mol)

reaction                                                                                   heat of reaction (kcal/mol)  ΔG (kcal/mol)
COC(=O)CC(=O)Nc1cccc(C(F)(F)F)c1 + O → COC(=O)CC(=O)O + Nc1cccc(C(F)(F)F)c1                4.7                          2.8
COC(=O)CC(=O)Nc1cccc(C(F)(F)F)c1 + ClCl → COC(=O)CC(=O)Nc1cccc(C(F)(F)F)c1Cl + Cl          -26.0                        -24.8
COC(=O)CC(=O)Nc1cccc(C(N)=O)c1 + C → COC(=O)CC(=O)Nc1cccc(C)c1 + NC=O                      9.0                          5.7
COC(=O)CC(=O)Nc1cccc(C(N)=O)c1 + O → COC(=O)CC(=O)O + NC(=O)c1cccc(N)c1                    5.5                          3.5
COC(=O)CC(=O)Nc1cccc(C)c1 + C → CCC(=O)Nc1cccc(C)c1 + COC=O                                10.1                         7.1
COC(=O)CC(=O)Nc1cccc(C)c1 + O → COC(=O)CC(=O)O + Cc1cccc(N)c1                              5.3                          3.4
COC(=O)CC(=O)Nc1cccc(C2CC2)c1 + ClCl → COC(=O)CC(=O)Nc1cccc(C2CC2Cl)c1 + Cl                -28.5                        -27.7
COC(=O)CC(=O)Nc1cccc(C2CC2)c1 + [H][H] → COC(=O)CC(=O)Nc1cccc(C(C)C)c1                     -36.4                        -28.5
COC(=O)CC(=O)Nc1cccc(CN)c1 + O[N+](=O)[O-] → COC(=O)CC(=O)Nc1cc(CN)cc([N+](=O)[O-])c1 + O  -30.6                        -29.2
COC(=O)CC(=O)Nc1cccc(CN)c1 + ClCl → COC(=O)CC(=O)Nc1cccc(C(N)Cl)c1 + Cl                    -34.2                        -33.2
COC(=O)CC(=O)Nc1cccc(F)c1 + ClCl → COC(=O)C(Cl)C(=O)Nc1cccc(F)c1 + Cl                      -22.0                        -21.3
COC(=O)CC(=O)Nc1cccc(F)c1 + O → COC(=O)CC(=O)O + Nc1cccc(F)c1                              4.9                          3.0